## Effects of one substituent, calculated (isolated molecules)

### Length of the C#C bond

| substituent | molecule | length of the C#C bond (Å) |
| --- | --- | --- |
| trifluoromethyl | C#CCC#CC(F)(F)F | 1.202 |
| cyanomethyl | C#CCC#CCC#N | 1.203 |
| H | propargylacetylene (C#CCC#C) | 1.203 |
| propargyl | C#CCC#CCC#C | 1.204 |
| methyl | C#CCC#CC | 1.205 |
| allyl | C#CCC#CCC=C | 1.205 |
| benzyl | C#CCC#CCc1ccccc1 | 1.205 |
| methoxymethyl | C#CCC#CCOC | 1.205 |
| ethynyl | C#CC#CCC#C | 1.209 |

### Length of the C:C bond

| substituent | molecule | length of the C:C bond (Å) |
| --- | --- | --- |
| methoxy | COc1nc([N+](=O)[O-])cs1 | 1.355 |
| amino | Nc1nc([N+](=O)[O-])cs1 | 1.355 |
| hydroxy | O=[N+]([O-])c1csc(O)n1 | 1.355 |
| dimethylamino | CN(C)c1nc([N+](=O)[O-])cs1 | 1.355 |
| acetamido | CC(=O)Nc1nc([N+](=O)[O-])cs1 | 1.356 |
| fluoro | O=[N+]([O-])c1csc(F)n1 | 1.357 |
| methylthio | CSc1nc([N+](=O)[O-])cs1 | 1.357 |
| mercapto | O=[N+]([O-])c1csc(S)n1 | 1.358 |
| aminomethyl | NCc1nc([N+](=O)[O-])cs1 | 1.358 |
| tert-butyl | CC(C)(C)c1nc([N+](=O)[O-])cs1 | 1.359 |
| methyl | Cc1nc([N+](=O)[O-])cs1 | 1.359 |
| acetoxy | CC(=O)Oc1nc([N+](=O)[O-])cs1 | 1.359 |
| chloro | O=[N+]([O-])c1csc(Cl)n1 | 1.359 |
| cyclopropyl | O=[N+]([O-])c1csc(C2CC2)n1 | 1.360 |
| bromo | O=[N+]([O-])c1csc(Br)n1 | 1.360 |
| benzyl | O=[N+]([O-])c1csc(Cc2ccccc2)n1 | 1.360 |
| ethyl | CCc1nc([N+](=O)[O-])cs1 | 1.360 |
| phenyl | O=[N+]([O-])c1csc(-c2ccccc2)n1 | 1.360 |
| vinyl | C=Cc1nc([N+](=O)[O-])cs1 | 1.361 |
| hydroxymethyl | O=[N+]([O-])c1csc(CO)n1 | 1.361 |
| isopropyl | CC(C)c1nc([N+](=O)[O-])cs1 | 1.361 |
| H | O=[N+]([O-])c1cscn1 | 1.362 |
| trifluoromethyl | O=[N+]([O-])c1csc(C(F)(F)F)n1 | 1.362 |
| ethynyl | C#Cc1nc([N+](=O)[O-])cs1 | 1.363 |
| carbamoyl | NC(=O)c1nc([N+](=O)[O-])cs1 | 1.365 |
| cyano | N#Cc1nc([N+](=O)[O-])cs1 | 1.365 |
| carboxy | O=C(O)c1nc([N+](=O)[O-])cs1 | 1.365 |
| methylsulfonyl | CS(=O)(=O)c1nc([N+](=O)[O-])cs1 | 1.365 |
| nitro | O=[N+]([O-])c1csc([N+](=O)[O-])n1 | 1.365 |
| acetyl | CC(=O)c1nc([N+](=O)[O-])cs1 | 1.366 |
| methoxycarbonyl | COC(=O)c1nc([N+](=O)[O-])cs1 | 1.366 |
| formyl | O=Cc1nc([N+](=O)[O-])cs1 | 1.366 |

### Length of the C=O bond

| substituent | molecule | length of the C=O bond (Å) |
| --- | --- | --- |
| nitro | NC(=O)CNC(=O)NC[N+](=O)[O-] | 1.216 |
| chloro | NC(=O)CNC(=O)NCCl | 1.221 |
| cyano | N#CCNC(=O)NCC(N)=O | 1.222 |
| fluoro | NC(=O)CNC(=O)NCF | 1.222 |
| bromo | NC(=O)CNC(=O)NCBr | 1.222 |
| trifluoromethyl | NC(=O)CNC(=O)NCC(F)(F)F | 1.223 |
| ethynyl | C#CCNC(=O)NCC(N)=O | 1.223 |
| acetoxy | CC(=O)OCNC(=O)NCC(N)=O | 1.224 |
| mercapto | NC(=O)CNC(=O)NCS | 1.225 |
| H | CNC(=O)NCC(N)=O | 1.225 |
| methylthio | CSCNC(=O)NCC(N)=O | 1.226 |
| cyclopropyl | NC(=O)CNC(=O)NCC1CC1 | 1.226 |
| methoxy | COCNC(=O)NCC(N)=O | 1.226 |
| methylsulfonyl | CS(=O)(=O)CNC(=O)NCC(N)=O | 1.226 |
| ethyl | CCCNC(=O)NCC(N)=O | 1.226 |
| isopropyl | CC(C)CNC(=O)NCC(N)=O | 1.226 |
| methyl | CCNC(=O)NCC(N)=O | 1.226 |
| carboxy | NC(=O)CNC(=O)NCC(=O)O | 1.226 |
| tert-butyl | CC(C)(C)CNC(=O)NCC(N)=O | 1.227 |
| formyl | NC(=O)CNC(=O)NCC=O | 1.227 |
| phenyl | NC(=O)CNC(=O)NCc1ccccc1 | 1.227 |
| methoxycarbonyl | COC(=O)CNC(=O)NCC(N)=O | 1.227 |
| amino | NCNC(=O)NCC(N)=O | 1.227 |
| acetyl | CC(=O)CNC(=O)NCC(N)=O | 1.227 |
| dimethylamino | CN(C)CNC(=O)NCC(N)=O | 1.228 |
| vinyl | C=CCNC(=O)NCC(N)=O | 1.228 |
| acetamido | CC(=O)NCNC(=O)NCC(N)=O | 1.229 |
| hydroxy | NC(=O)CNC(=O)NCO | 1.229 |
| aminomethyl | NCCNC(=O)NCC(N)=O | 1.230 |
| benzyl | NC(=O)CNC(=O)NCCc1ccccc1 | 1.230 |
| hydroxymethyl | NC(=O)CNC(=O)NCCO | 1.233 |
| carbamoyl | NC(=O)CNC(=O)NCC(N)=O | 1.233 |